**Acidities of O=C(CCl)NO, calculated (isolated molecules, 298.15 K, ±0.4 kcal/mol)**

ion formed	atom	deprotonation enthalpy (kcal/mol)
O=C(CCl)[N-]O	N	338.5
O=C(CCl)N[O-]	O	348.7
O=C([CH-]Cl)NO	C	355.7